## Calculated geometry (isolated molecules, Å, at the energy minimum)

20
C6H9NO3S
H -0.5558 -1.8178 -1.7646
O -0.4064 -1.0189 2.0277
C -0.9466 0.6518 -1.5358
H 1.6584 0.1772 0.3582
C 1.5322 -1.7010 -1.5422
H -1.3947 0.0546 -2.3415
H -2.2109 0.8880 1.0311
N -0.0830 -0.0691 -0.7698
C 2.6563 -1.8678 -1.9407
O 0.8054 1.0024 2.8268
H 0.7039 1.6609 0.0643
H -2.0435 1.1665 2.7906
H 3.6441 -2.0238 -2.2982
O -1.2099 1.8217 -1.3518
H 0.0219 -2.0436 -0.1171
C 0.1766 -1.4765 -1.0344
H -1.3465 2.3362 1.6255
C -1.5790 1.2930 1.8151
C 0.6545 0.5933 0.2660
S -0.0771 0.3729 1.8909
SMILES: C#CCN(C=O)CS(C)(=O)=O

19
C6H9NO2S
H -2.0262 2.1601 -3.1829
H -1.3409 -1.2620 2.8846
C -1.2118 1.6515 -2.7294
C -0.2801 1.0775 -2.2261
O 0.2228 -2.3878 -0.1105
H -2.1053 -1.7416 1.3279
O 1.8781 1.7629 1.5627
C -0.1437 0.1023 0.6910
C -1.2781 -1.9135 2.0143
H 2.5222 1.8548 -0.3633
C 0.8347 0.3757 -1.5820
H -0.2111 0.7004 1.5985
H 0.7427 -0.6977 -1.7427
C 1.8188 1.4702 0.3882
H -1.2649 -2.9533 2.3294
H -1.0930 0.0761 0.1531
H 1.7787 0.7017 -2.0169
S 0.2678 -1.6102 1.1545
N 0.8890 0.6328 -0.1504
SMILES: C#CCN(C=O)C[S@@](C)=O

24
C11H10ClNO
C 0.9105 0.2548 -1.9718
C 0.9343 -0.5123 2.7089
O -2.5176 1.2752 -1.8236
Cl 0.8555 1.1306 4.8474
H 1.5030 0.4876 -1.0831
H -0.5508 -1.6752 -0.8264
C 0.3406 0.6023 3.2810
H -1.8591 1.4066 0.8442
C 0.5097 -0.9302 1.4508
H 0.9661 -1.8003 0.9959
C -1.0763 0.8737 1.3686
H -0.8841 1.7768 -2.9210
C -0.6635 1.3029 2.6217
H 2.0665 -3.0093 -3.3644
H 1.0761 1.0539 -2.6935
C -0.4953 -0.2477 0.7727
H -2.0286 -0.7104 -0.6574
C 1.7396 -2.0804 -2.9673
C -1.3551 1.1481 -2.1511
H 1.7119 -1.0409 3.2394
N -0.4965 0.2335 -1.6342
H -1.1134 2.1651 3.0911
C 1.3698 -1.0206 -2.5307
C -0.9432 -0.6840 -0.5973
SMILES: C#CCN(C=O)Cc1ccc(Cl)cc1

24
C11H10FNO
H 2.4229 -2.3514 -2.0246
C 1.1332 -1.4886 -0.5202
N -1.5864 -0.3897 0.5032
C 2.9617 -0.3429 -1.5319
H -2.5361 3.6750 2.1431
C 2.7192 0.7899 -0.7805
H -0.2885 0.5042 1.8502
H -2.9159 0.5934 -0.7361
H 0.5160 -2.3712 -0.4103
C -2.2858 -1.5453 0.3776
F 3.9846 -0.3369 -2.4023
C -2.3830 2.8609 1.4789
C -2.2232 1.9364 0.7236
O -1.9417 -2.6209 0.8241
C 2.1893 -1.4874 -1.4206
C -1.9986 0.8117 -0.1900
H 3.3490 1.6588 -0.8994
C 1.6536 0.7710 0.1162
H -3.2239 -1.4079 -0.1806
H 1.4447 1.6491 0.7136
H -0.2953 -1.2677 1.8278
C -0.3124 -0.3754 1.2061
C 0.8560 -0.3604 0.2557
H -1.2394 1.0955 -0.9237
SMILES: C#CCN(C=O)Cc1ccc(F)cc1

21
C9H9NOS
H 0.9441 -1.4028 0.3410
C -1.1412 0.3749 0.1596
C 0.7616 -0.5345 -2.6524
O 1.4689 -1.3993 -3.1246
H 0.4386 1.6560 -0.3952
C -1.2149 0.7253 1.4784
C -2.2623 0.0571 2.1713
C 1.5655 -0.8756 -0.3860
H 0.0659 0.0615 -3.2612
H -0.6632 1.2897 -1.7224
S -2.3469 -0.7858 -0.2393
H -3.7893 -1.4259 1.6182
H 3.8175 1.4870 1.4209
C 3.1706 0.8194 0.9081
H 2.1383 -1.6089 -0.9500
H -2.4844 0.1967 3.2176
N 0.7201 -0.1834 -1.3403
C 2.4585 0.0464 0.3193
C -0.1559 0.8645 -0.8563
C -2.9568 -0.7934 1.3612
H -0.5347 1.4311 1.9320
SMILES: C#CCN(C=O)Cc1cccs1

28
C9H17NO
H -0.6224 1.6690 -0.5439
H -0.0567 -1.3830 -0.1241
H 1.6119 -2.0282 -1.8105
H -3.2553 -0.3969 -1.9999
H -3.3749 0.0495 1.4866
C -1.1095 1.1199 0.2641
C 1.5811 -0.1335 -0.7490
C 0.6361 -0.6664 0.3264
H 2.9243 -1.8250 -0.6474
C 0.0588 0.6055 2.3338
H 3.2294 1.2538 -0.9438
H 2.9707 -0.9681 -2.1864
C 2.3119 -1.3069 -1.3881
C -2.1944 0.2364 -0.2901
H 0.9800 0.3544 -1.5217
H -1.5272 1.8393 0.9681
C -2.4566 0.2107 -1.5978
H 2.0381 1.7322 0.2671
H -3.7444 -1.1522 0.2353
H -1.8873 0.8118 -2.2945
N -0.1211 0.3599 1.0125
C -2.9464 -0.5864 0.7107
C 2.5570 0.8807 -0.1719
H 1.2196 -1.2028 1.0787
H 0.8299 -0.0444 2.7742
H 3.1666 0.4212 0.6094
H -2.2775 -1.2865 1.2143
O -0.5419 1.4361 2.9878
SMILES: C=C(C)CN(C=O)CC(C)C